# Geometry (calculated, isolated molecules, Å, at the energy minimum)

37
C11H18N6O2
C -0.31 -4.76 1.43
C 1.26 1.25 -0.64
H -0.75 3.61 0.75
C 0.02 3.88 0.03
C -0.31 -1.64 3.34
H -0.76 -0.68 3.08
N -0.76 -4.56 2.82
N -2.44 1.07 -3.77
H 1.34 -3.96 2.64
H 1.71 5.07 -0.36
C 0.93 4.80 0.34
C -0.04 3.17 -1.28
H 1.57 1.90 0.18
H -1.03 -2.22 3.90
C -0.40 1.06 -2.36
C 0.33 -3.76 2.29
H -2.52 1.48 -1.82
H 0.79 3.49 -1.92
H -2.07 0.65 -5.54
H -0.96 3.43 -1.79
N -0.01 -2.38 2.12
C 1.19 -0.15 -0.15
O -1.51 0.72 -4.76
N -0.04 1.71 -1.11
H -0.18 -0.01 -2.28
N 1.38 -2.27 0.18
H 2.03 1.29 -1.42
H -0.37 -5.30 3.41
H 0.19 1.43 -3.21
C -1.86 1.23 -2.64
H 0.92 5.31 1.30
C 0.64 -1.75 1.11
O 0.48 -0.41 0.99
H -1.02 -4.41 0.69
H 0.25 -5.64 1.17
N 1.73 -1.20 -0.66
H 0.58 -1.46 3.94
SMILES: C=CCN(C/C=N\O)Cc1nnc(N(C)[C@@H]2CN2)o1

14
C6H6OS
C 0.09 0.84 0.45
H 1.31 -2.17 -0.52
O 2.10 -0.33 1.07
S 0.53 2.21 1.48
C 0.95 -0.26 0.36
C -1.08 0.86 -0.32
C -1.39 -0.20 -1.15
H -1.73 1.72 -0.25
H -2.30 -0.18 -1.74
H -0.77 -2.13 -1.86
H 2.19 0.51 1.55
C 0.63 -1.33 -0.47
C -0.54 -1.30 -1.22
H 0.02 1.74 2.62
SMILES: Oc1ccccc1S